Calculated conformers (isolated molecules, atoms numbered as in the SMILES, hydrogens last, ±0.1 kcal/mol):

NC/C(=N/O)c1ccco1:

conformer,shape,ΔE (kcal/mol)
1,H11-N1-C2-C3 -57°; N1-C2-C3-N4 109°; C3-N4-O5-H15 -179°; C2-C3-C6-C7 177°,0.00
2,H11-N1-C2-C3 57°; N1-C2-C3-N4 0°; C3-N4-O5-H15 -180°; C2-C3-C6-C7 -180°,0.71
3,H11-N1-C2-C3 -167°; N1-C2-C3-N4 115°; C3-N4-O5-H15 -179°; C2-C3-C6-C7 176°,1.64
4,H11-N1-C2-C3 42°; N1-C2-C3-N4 -15°; C3-N4-O5-H15 -178°; C2-C3-C6-C7 177°,2.20
5,H11-N1-C2-C3 -64°; N1-C2-C3-N4 112°; C3-N4-O5-H15 180°; C2-C3-C6-C7 8°,4.55

NC/C(=N\O)c1ccco1:

conformer,shape,ΔE (kcal/mol)
1,H11-N1-C2-C3 -61°; N1-C2-C3-N4 -73°; C3-N4-O5-H15 -178°; C2-C3-C6-C7 -179°,0.00
2,H11-N1-C2-C3 174°; N1-C2-C3-N4 74°; C3-N4-O5-H15 178°; C2-C3-C6-C7 176°,0.98
3,H11-N1-C2-C3 74°; N1-C2-C3-N4 120°; C3-N4-O5-H15 -180°; C2-C3-C6-C7 169°,1.71
4,H11-N1-C2-C3 66°; N1-C2-C3-N4 52°; C3-N4-O5-H15 -24°; C2-C3-C6-C7 179°; hydrogen bond O5-H···N1 1.82 Å,2.11
5,H11-N1-C2-C3 66°; N1-C2-C3-N4 103°; C3-N4-O5-H15 -179°; C2-C3-C6-C7 -8°,2.79

O=C(Nc1cnn[nH]1)c1ccnc(CCCc2ccncc2)n1:

conformer,shape,ΔE (kcal/mol)
1,O1-C2-N3-C4 1°; C2-N3-C4-C5 180°; O1-C2-C9-C10 0°; N12-C13-C14-C15 51°; C13-C14-C15-C16 65°; hydrogen bond N8-H···O1 2.12 Å,0.00
2,O1-C2-N3-C4 0°; C2-N3-C4-C5 -180°; O1-C2-C9-C10 0°; N12-C13-C14-C15 -105°; C13-C14-C15-C16 68°; hydrogen bond N8-H···O1 2.12 Å,0.81
3,O1-C2-N3-C4 0°; C2-N3-C4-C5 179°; O1-C2-C9-C10 -1°; N12-C13-C14-C15 88°; C13-C14-C15-C16 179°; hydrogen bond N8-H···O1 2.12 Å,1.15
4,O1-C2-N3-C4 0°; C2-N3-C4-C5 180°; O1-C2-C9-C10 0°; N12-C13-C14-C15 -55°; C13-C14-C15-C16 -63°; hydrogen bond N8-H···O1 2.12 Å,1.48

C=C(/C=C/B(O)O)c1ccc(OC)cc1:

conformer,shape,ΔE (kcal/mol)
1,C1-C2-C3-C4 38°; C3-C4-B5-O6 177°; C4-B5-O6-H20 0°; C4-B5-O7-H21 180°; C1-C2-C8-C9 -150°,0.00
2,C1-C2-C3-C4 37°; C3-C4-B5-O6 -3°; C4-B5-O6-H20 180°; C4-B5-O7-H21 0°; C1-C2-C8-C9 -149°,0.13
3,C1-C2-C3-C4 38°; C3-C4-B5-O6 1°; C4-B5-O6-H20 1°; C4-B5-O7-H21 -180°; C1-C2-C8-C9 -147°,0.41